Computed conformers of C=CC[C@@H]1CCC=C[C@H]1OC(C)=O (isolated molecules, atoms numbered as in the SMILES, hydrogens last, machine-learned potential, ±0.1 kcal/mol):

conformer	shape	ΔE (kcal/mol)
1	C1-C2-C3-C4 118°; C2-C3-C4-C5 -68°; C8-C9-O10-C11 -81°; C9-O10-C11-C12 178°	0.00
2	C1-C2-C3-C4 121°; C2-C3-C4-C5 -60°; C8-C9-O10-C11 -155°; C9-O10-C11-C12 -179°	0.32
3	C1-C2-C3-C4 109°; C2-C3-C4-C5 58°; C8-C9-O10-C11 -82°; C9-O10-C11-C12 179°	0.47
4	C1-C2-C3-C4 -111°; C2-C3-C4-C5 59°; C8-C9-O10-C11 -132°; C9-O10-C11-C12 -179°	0.49
5	C1-C2-C3-C4 123°; C2-C3-C4-C5 -59°; C8-C9-O10-C11 -76°; C9-O10-C11-C12 -179°	0.51